Reaction enthalpies from bond strengths, calculated (gas phase, 298.15 K, bond dissociation enthalpies in kJ/mol, machine-learned potential, ±2 kJ/mol)

COCC1NC1CO + N → COCC1NC1N + CO
Broken: C-C in COCC1NC1CO 401.7, N-H in N 448.6
Formed: C-N in COCC1NC1N 399.8, C-H in CO 401.6
ΔH = 850.3 - 801.4 = 48.9 kJ/mol